## Computed tautomeric equilibria (gas phase, 298.15 K, machine-learned potential, ±0.02 eV)

tautomer A,tautomer B,ΔH (A to B) (eV),ΔG (A to B) (eV)
C=C(O)OCC#CCC1CC1,CC(=O)OCC#CCC1CC1,-1.146,-1.162
CC(=O)OCC#CC=CO,CC(=O)OCC#CCC=O,-0.053,-0.080
C=C(O)OCC#CCC=O,CC(=O)OCC#CCC=O,-1.131,-1.156
C=C(O)OCC#CC=CO,CC(=O)OCC#CCC=O,-1.177,-1.224
C=C(O)OCC#CCCN,CC(=O)OCC#CCCN,-1.147,-1.163
C=C(O)OCC#CCCO,CC(=O)OCC#CCCO,-1.133,-1.164